**Isomers (calculated, isolated molecules, 298.15 K, ±0.3 kcal/mol)**

C11H22OSi:

| isomer | relative enthalpy (kcal/mol) |
| --- | --- |
| C[Si](C)(C)[C@H]1CCC=C[C@H]1CCO | 0.8 |
| C[Si](C)(C)[C@H]1CCC=C[C@@H]1CCO | 0.0 |

C16H25N5O2S:

| isomer | relative enthalpy (kcal/mol) |
| --- | --- |
| O/N=C/[C@H](S[C@H]1CCCO1)[C@H]1[C@@H]2CCC[C@H](CNc3cn[nH]n3)[C@@H]21 | 0.0 |
| O/N=C/[C@H](S[C@@H]1CCCO1)[C@@H]1[C@H]2CCC[C@H](CNc3cn[nH]n3)[C@H]21 | 4.5 |
| O/N=C\[C@H](S[C@H]1CCCO1)[C@@H]1[C@H]2CCC[C@@H](CNc3cn[nH]n3)[C@@H]21 | 29.9 |
| O/N=C/[C@H](S[C@@H]1CCCO1)[C@@H]1[C@H]2CCC[C@H](CNc3cn[nH]n3)[C@@H]21 | 28.8 |

C6H9NO3:

| isomer | relative enthalpy (kcal/mol) |
| --- | --- |
| CC(=O)[C@H]1C[C@H](N)OC1=O | 0.7 |
| CC(=O)[C@H]1C[C@@H](N)OC1=O | 0.0 |

C6H14OS:

| isomer | relative enthalpy (kcal/mol) |
| --- | --- |
| CSCC[C@H](C)CO | 6.5 |
| CCCSCCCO | 7.5 |
| CC[C@H](CO)CSC | 7.5 |
| CC(C)C[C@H](O)CS | 0.0 |
| CSC[C@H](C)CCO | 6.6 |
| COC(C)(C)CSC | 13.1 |
| CSCOCC(C)C | 12.5 |
| CSCC(C)(C)CO | 3.9 |